A relaxed molecule: computed positions (Å); atoms in the order of the SMILES, hydrogens last

| atom | x (Å) | y (Å) | z (Å) |
| --- | --- | --- | --- |
| N1 | -0.055 | 0.943 | 2.560 |
| C2 | 0.266 | 0.864 | 1.152 |
| C3 | -0.685 | 1.584 | 0.200 |
| C4 | -0.464 | 0.856 | -1.132 |
| C5 | -0.374 | -0.619 | -0.734 |
| C6 | 0.430 | -1.525 | -1.655 |
| O7 | 0.386 | -2.873 | -1.244 |
| C8 | 0.209 | -0.574 | 0.665 |
| O9 | 0.588 | -1.528 | 1.308 |
| H10 | 0.315 | 1.787 | 2.974 |
| H11 | 0.370 | 0.157 | 3.039 |
| H12 | 1.292 | 1.189 | 0.913 |
| H13 | -0.499 | 2.654 | 0.139 |
| H14 | -1.707 | 1.434 | 0.553 |
| H15 | -1.254 | 1.047 | -1.855 |
| H16 | 0.480 | 1.175 | -1.581 |
| H17 | -1.380 | -1.039 | -0.632 |
| H18 | 1.462 | -1.158 | -1.706 |
| H19 | 0.017 | -1.488 | -2.663 |
| H20 | 0.604 | -2.887 | -0.305 |

Bonds of each atom but hydrogen, with their lengths:
N1: C2 1.446, H10 1.010, H11 1.014
C2: N1 1.446, C3 1.526, C8 1.519, H12 1.102
C3: C2 1.526, C4 1.534, H13 1.088, H14 1.092
C4: C3 1.534, C5 1.530, H15 1.088, H16 1.093
C5: C4 1.530, C6 1.522, C8 1.516, H17 1.095
C6: C5 1.522, O7 1.410, H18 1.097, H19 1.090
O7: C6 1.410, H20 0.964
C8: C2 1.519, C5 1.516, O9 1.211
O9: C8 1.211

Double bond: C8=O9

SMILES: N[C@@H]1CC[C@@H](CO)C1=O